## Deprotonation enthalpies, calculated (gas phase, 298.15 K, machine-learned potential, ±0.6 kcal/mol)

### CS(=O)(=O)C1CCCCC1C#N

| ion formed | atom | deprotonation enthalpy (kcal/mol) |
| --- | --- | --- |
| CS(=O)(=O)C1CCCC[C-]1C#N | C | 354.3 |
| CS(=O)(=O)[C-]1CCCCC1C#N | C | 356.0 |
| [CH2-]S(=O)(=O)C1CCCCC1C#N | C | 357.0 |

### CC(=O)OCNC(=O)NCC(F)(F)F

| ion formed | atom | deprotonation enthalpy (kcal/mol) |
| --- | --- | --- |
| CC(=O)OCNC(=O)[N-]CC(F)(F)F | N | 343.5 |
| CC(=O)OC[N-]C(=O)NCC(F)(F)F | N | 346.3 |
| [CH2-]C(=O)OCNC(=O)NCC(F)(F)F | C | 358.7 |